Conformers of O[C@@H](C[C@@]12CCN[C@H]1CNC2)C(F)(F)F (computed, isolated molecules, atoms numbered as in the SMILES, hydrogens last, machine-learned potential, ±0.1 kcal/mol):

conformer: shape | ΔE (kcal/mol)
- 1: H16-O1-C2-C3 63°; O1-C2-C3-C4 -74°; C2-C3-C4-C5 -50°; O1-C2-C12-F13 55°; hydrogen bond O1-H···N7 1.80 Å | 0.00
- 2: H16-O1-C2-C3 -2°; O1-C2-C3-C4 63°; C2-C3-C4-C5 109°; O1-C2-C12-F13 -66°; hydrogen bond O1-H···N10 1.93 Å | 2.70
- 3: H16-O1-C2-C3 178°; O1-C2-C3-C4 -55°; C2-C3-C4-C5 95°; O1-C2-C12-F13 -63° | 3.40
- 4: H16-O1-C2-C3 -61°; O1-C2-C3-C4 -53°; C2-C3-C4-C5 98°; O1-C2-C12-F13 179° | 4.45
- 5: H16-O1-C2-C3 -48°; O1-C2-C3-C4 -175°; C2-C3-C4-C5 46°; O1-C2-C12-F13 -67° | 5.25